Heats of reaction (computed, isolated molecules, 298.15 K, machine-learned potential, ±0.6 kcal/mol)

{"reaction": "CN=C(CN)N(C)C + ClCl ⇌ CN=C(CN)N(C)CCl + Cl", "reaction_enthalpy_kcal_per_mol": -34.4, "delta_g_kcal_per_mol": -33.5}
{"reaction": "CC(=O)CC=S + C#N ⇌ CC(O)(C#N)CC=S", "reaction_enthalpy_kcal_per_mol": -10.7, "delta_g_kcal_per_mol": 1.4}
{"reaction": "NCC1CCNC1 + C ⇌ CC1CCNC1 + CN", "reaction_enthalpy_kcal_per_mol": 4.9, "delta_g_kcal_per_mol": 2.4}
{"reaction": "CC(C)CC(=O)N(C)C + O ⇌ CC(C)CC(=O)O + CNC", "reaction_enthalpy_kcal_per_mol": 5.3, "delta_g_kcal_per_mol": 4.5}